Reaction thermochemistry (calculated, gas phase, 298.15 K, from a machine-learned potential, ±0.03 eV):

reaction                                                       heat of reaction (eV)
c1nncc2c1CCN2 + O[N+](=O)[O-] → O=[N+]([O-])c1nncc2c1CCN2 + O  -1.196
c1nncc2c1CCN2 + ClCl → Clc1nncc2c1CCN2 + Cl                    -1.330
c1nncc2c1CCN2 + ClCl → Clc1nncc2c1NCC2 + Cl                    -1.339
c1nncc2c1CCN2 + O[N+](=O)[O-] → O=[N+]([O-])c1nncc2c1NCC2 + O  -1.314
c1nncc2c1CCN2 + ClCl → ClC1Cc2cnncc2N1 + Cl                    -1.446
c1nncc2c1CCN2 + ClCl → ClC1CNc2cnncc21 + Cl                    -1.226
FCBCC1CCC1 + ClCl → FCBCC1(Cl)CCC1 + Cl                        -1.496
FCBCC1CCC1 + [H][H] → CCCCCBCF                                 -1.463
FCBCC1CCC1 + C → CBCF + CC1CCC1                                0.032
FCBCC1CCC1 + [H][H] → CCC(C)CBCF                               -1.531
FCBCC1CCC1 + ClCl → FC(Cl)BCC1CCC1 + Cl                        -1.331